Isomers, computed (isolated molecules, 298.15 K)

**C3H6ClO2P (±1.4 kJ/mol)**

isomer: enthalpy above the lowest of these (kJ/mol)
- COC(=O)[P@@H]CCl: 132.3
- COC(=O)C[P@@H]Cl: 46.9
- CC(=O)O[P@@H]CCl: 50.1
- O=C(O)CC[P@@H]Cl: 0.0

**C9H17BrN4S3Si (±1.2 kJ/mol)**

- CN(c1ncsn1)[C@@H]1CS[C@@H](S)N1[Si](C)(C)CBr: 0.0
- CN(c1ncsn1)[C@@H]1CS[C@H](S)N1[Si](C)(C)CBr: 1.9

**C13H25FN4O2S2 (±1.3 kJ/mol)**

- CC[C@@H]1CO[C@@H](S)[C@H](NCC[C@@H]2CSN[C@]2(N)F)[C@@H]1/C=N/O: 25.5
- CC[C@@H]1CO[C@@H](S)[C@@H](NCC[C@@H]2CSN[C@@]2(N)F)[C@@H]1/C=N/O: 7.2
- CC[C@@H]1CO[C@@H](S)[C@H](NCC[C@H]2CSN[C@@]2(N)F)[C@H]1/C=N\O: 0.0
- CC[C@@H]1CO[C@@H](S)[C@@H](NCC[C@@H]2CSN[C@@]2(N)F)[C@@H]1/C=N\O: 14.4

**C9H15NOSi (±2 kJ/mol)**

- CC#CC[C@@](O)(C#N)[Si](C)(C)C: 68.3
- Cc1ccc(C[C@@](N)(O)[SiH3])cc1: 0.0
- N[C@@](O)([SiH3])CCc1ccccc1: 17.2

**C8H11NO2 (±0.9 kJ/mol)**

- CC#CC/C(=N/CC=O)OC: 17.0
- CC#CC/C(=N\CC=O)OC: 0.0

**C13H21NO3S3 (±1.3 kJ/mol)**

- COC(=O)[C@@H]1[C@H](/C=C/[C@@H]2CSC[C@H](S)C2)NCS[C@H]1O: 9.3
- COC(=O)[C@@H]1[C@H](/C=C\[C@@H]2CSC[C@H](S)C2)NCS[C@@H]1O: 10.2
- COC(=O)[C@@H]1[C@@H](/C=C\[C@H]2CSC[C@@H](S)C2)NCS[C@@H]1O: 18.4
- COC(=O)[C@@H]1[C@@H](/C=C\[C@@H]2CSC[C@@H](S)C2)NCS[C@@H]1O: 0.0

**C12H12F2O2 (±1.1 kJ/mol)**

- Cc1ccc(/C(O)=C/C(=O)CC(F)F)cc1: 0.0
- Cc1ccc(/C(O)=C\C(=O)CC(F)F)cc1: 54.6

**C13H22N2O2S (±3 kJ/mol)**

- CN(C)c1cccc(S(=O)(=O)NCC(C)(C)C)c1: 16.2
- CN(C)CNS(=O)(=O)c1cccc(C(C)(C)C)c1: 26.4
- CCO[C@@H]1C[C@H](N)[C@@H](C(N)=O)[C@@H]2[C@@H]3CCS[C@@H]3[C@@H]21: 0.0
- CC(C)(C)N[C@@H]1CC[C@H]2OCS[C@@]2(O)[C@@H](C#N)C1: 30.7